Geometry, calculated (gas phase, Å, at the energy minimum)

Nc1coc(C(O)(F)F)c1SCCc1cc(OC(F)(F)F)ncn1, C12H10F5N3O3S

Rotational constants (GHz): 0.424, 0.143, 0.134

34
C12H10F5N3O3S
N 0.899 0.566 -2.447
C -0.209 0.957 -1.694
C -0.388 2.039 -0.894
O -1.614 1.975 -0.284
C -2.208 0.841 -0.699
C -3.508 0.517 -0.016
O -3.367 0.107 1.259
F -4.308 1.605 -0.022
F -4.158 -0.423 -0.747
C -1.399 0.157 -1.558
S -1.663 -1.380 -2.345
C -0.461 -2.408 -1.451
C -0.626 -2.406 0.071
C 0.075 -1.264 0.755
C 1.433 -1.056 0.592
C 1.970 0.038 1.254
O 3.306 0.251 1.062
C 3.901 1.368 1.580
F 5.160 1.327 1.182
F 3.353 2.483 1.122
F 3.878 1.389 2.900
N 1.278 0.850 2.022
C -0.018 0.557 2.126
N -0.654 -0.451 1.541
H 0.615 0.042 -3.264
H 1.491 1.336 -2.716
H 0.207 2.905 -0.670
H -2.447 -0.203 1.410
H -0.644 -3.408 -1.843
H 0.550 -2.117 -1.733
H -0.198 -3.333 0.460
H -1.681 -2.392 0.339
H 2.051 -1.683 -0.032
H -0.614 1.216 2.742

Nc1conc1C[C@H]1CCCC[C@@H]1O/C=N/O, C11H17N3O3

Rotational constants (GHz): 0.671, 0.284, 0.220

34
C11H17N3O3
N 1.379 -0.401 -2.969
C 2.138 -1.233 -2.142
C 2.911 -2.311 -2.418
O 3.538 -2.735 -1.296
N 3.166 -1.914 -0.243
C 2.346 -1.027 -0.745
C 1.674 0.010 0.083
C 0.222 -0.395 0.395
C 0.150 -1.188 1.699
C -1.276 -1.595 2.044
C -2.175 -0.366 2.112
C -2.131 0.407 0.798
C -0.707 0.804 0.449
O -0.671 1.388 -0.876
C -1.019 2.676 -0.988
N -1.367 3.387 0.007
O -1.654 4.696 -0.445
H 0.602 0.030 -2.488
H 1.062 -0.851 -3.812
H 3.124 -2.864 -3.315
H 1.692 0.953 -0.466
H 2.229 0.151 1.010
H -0.148 -1.035 -0.415
H 0.551 -0.564 2.504
H 0.806 -2.056 1.619
H -1.655 -2.280 1.280
H -1.292 -2.134 2.992
H -3.203 -0.649 2.337
H -1.839 0.282 2.926
H -2.509 -0.225 -0.011
H -2.755 1.297 0.845
H -0.333 1.547 1.158
H -0.971 3.051 -2.003
H -1.884 5.143 0.371